Relaxed molecules, calculated positions (Å). Atoms in no particular order

C1: at (0.007, 0.213, -0.872)
H2: at (1.985, -0.907, 0.701)
N3: at (-2.054, -0.864, -1.067)
C4: at (0.342, 0.552, 0.545)
H5: at (0.070, 1.548, 0.873)
O6: at (-1.388, 0.405, -1.116)
C7: at (1.429, -0.143, 1.230)
O8: at (-3.207, -0.730, -1.191)
H9: at (0.268, -0.825, -1.080)
O10: at (0.065, -0.471, 1.499)
H11: at (1.950, 0.353, 2.039)
H12: at (0.533, 0.871, -1.563)

Bonds of each atom but hydrogen, with their lengths:
C1: C4 1.495, O6 1.429, H9 1.090, H12 1.090
N3: O6 1.434, O8 1.167
C4: C1 1.495, H5 1.083, C7 1.461, O10 1.426
O6: C1 1.429, N3 1.434
C7: H2 1.083, C4 1.461, O10 1.428, H11 1.083
O8: N3 1.167
O10: C4 1.426, C7 1.428

Double bond: N3=O8

SMILES: O=NOC[C@@H]1CO1

Atoms in the order of the SMILES: O8, N3, O6, C1, C4, C7, O10


C1: at (-2.728, 0.693, -2.556)
H2: at (-1.419, -0.500, -3.724)
C3: at (0.552, -0.592, -0.048)
C4: at (-0.932, 1.135, 2.255)
S5: at (-1.572, 1.838, 0.726)
H6: at (0.654, 0.105, -2.655)
C7: at (-1.838, 0.293, -0.256)
C8: at (-0.255, 0.508, -2.207)
H9: at (-0.969, -1.287, -1.321)
H10: at (4.516, -0.925, 2.513)
H11: at (-3.572, 0.920, -3.196)
H12: at (-1.246, 1.218, -3.990)
H13: at (-3.911, 0.812, -0.831)
N14: at (3.640, -1.375, 2.720)
C15: at (-2.926, 0.618, -1.239)
C16: at (-1.399, 0.468, -3.212)
O17: at (-0.474, 2.627, 0.110)
H18: at (-0.061, 1.538, -1.914)
H19: at (-2.220, -0.411, 0.490)
H20: at (3.776, -2.347, 2.943)
C21: at (1.627, 0.285, 0.098)
C22: at (-0.611, -0.312, -0.967)
H23: at (-0.783, 1.985, 2.918)
H24: at (-0.258, -2.463, 0.618)
H25: at (0.006, 0.613, 2.091)
C26: at (2.640, -1.140, 1.772)
H27: at (-1.687, 0.472, 2.673)
H28: at (1.645, 1.208, -0.463)
C29: at (1.574, -2.030, 1.624)
C30: at (0.556, -1.755, 0.722)
H31: at (3.471, 0.721, 1.098)
C32: at (2.654, 0.018, 0.994)
H33: at (1.549, -2.938, 2.212)

Bonds of each atom but hydrogen, with their lengths:
C1: H11 1.083, C15 1.334, C16 1.499
C3: C21 1.395, C22 1.508, C30 1.395
C4: S5 1.800, H23 1.088, H25 1.086, H27 1.088
S5: C4 1.800, C7 1.850, O17 1.486
C7: S5 1.850, C15 1.502, H19 1.095, C22 1.542
C8: H6 1.091, C16 1.523, H18 1.088, C22 1.529
N14: H10 1.006, H20 1.006, C26 1.398
C15: C1 1.334, C7 1.502, H13 1.084
C16: C1 1.499, H2 1.095, C8 1.523, H12 1.091
O17: S5 1.486
C21: C3 1.395, H28 1.080, C32 1.389
C22: C3 1.508, C7 1.542, C8 1.529, H9 1.097
C26: N14 1.398, C29 1.397, C32 1.395
C29: C26 1.397, C30 1.388, H33 1.082
C30: C3 1.395, H24 1.084, C29 1.388
C32: C21 1.389, C26 1.395, H31 1.083

Double bonds: C1=C15, S5=O17
Aromatic bonds: C3:C21, C3:C30, C21:C32, C26:C29, C26:C32, C29:C30

SMILES: C[S@@](=O)[C@H]1C=CCC[C@H]1c1ccc(N)cc1

Atoms in the order of the SMILES: C4, S5, O17, C7, C15, C1, C16, C8, C22, C3, C30, C29, C26, N14, C32, C21


H1: at (-2.380, 2.178, -1.928)
O2: at (2.302, -2.161, 2.926)
C3: at (-1.614, 0.686, -0.593)
C4: at (0.499, -1.558, 1.692)
C5: at (-0.245, 2.001, -2.074)
O6: at (1.459, -0.167, 3.198)
H7: at (1.652, -0.140, -0.259)
C8: at (-0.488, 0.019, -0.117)
C9: at (0.109, -2.377, 0.777)
C10: at (-0.649, -1.042, 0.916)
H11: at (1.862, 1.606, -1.979)
H12: at (0.215, -3.277, 0.203)
H13: at (-0.149, 2.769, -2.829)
H14: at (-1.633, -1.074, 1.373)
C15: at (0.765, 0.360, -0.626)
H16: at (-2.589, 0.433, -0.196)
C17: at (-1.496, 1.671, -1.568)
C18: at (0.886, 1.346, -1.598)
N19: at (1.495, -1.274, 2.682)

Bonds of each atom but hydrogen, with their lengths:
O2: N19 1.224
C3: C8 1.393, H16 1.083, C17 1.391
C4: C9 1.288, C10 1.479, N19 1.433
C5: H13 1.081, C17 1.389, C18 1.391
O6: N19 1.222
C8: C3 1.393, C10 1.490, C15 1.395
C9: C4 1.288, C10 1.541, H12 1.073
C10: C4 1.479, C8 1.490, C9 1.541, H14 1.085
C15: H7 1.082, C8 1.395, C18 1.390
C17: H1 1.081, C3 1.391, C5 1.389
C18: C5 1.391, H11 1.080, C15 1.390
N19: O2 1.224, C4 1.433, O6 1.222

Double bonds: O2=N19, C4=C9
Aromatic bonds: C3:C8, C3:C17, C5:C17, C5:C18, C8:C15, C15:C18

SMILES: O=[N+]([O-])C1=C[C@@H]1c1ccccc1

Atoms in the order of the SMILES: O2, N19, O6, C4, C9, C10, C8, C15, C18, C5, C17, C3


C1: at (-0.316, -0.152, -0.549)
H2: at (0.705, -0.402, 2.541)
H3: at (-2.544, -0.559, 0.648)
O4: at (-2.000, -0.169, 2.553)
C5: at (0.766, -0.164, -2.721)
C6: at (0.846, 0.033, -1.398)
H7: at (1.626, -0.031, -3.362)
C8: at (-1.760, -0.266, 1.367)
H9: at (1.777, 0.331, -0.945)
C10: at (-0.435, -0.007, 0.786)
H11: at (0.283, 1.293, 2.311)
F12: at (1.838, 0.619, 1.233)
H13: at (-0.162, -0.464, -3.188)
C14: at (0.596, 0.386, 1.796)
H15: at (-1.221, -0.449, -1.071)

Bonds of each atom but hydrogen, with their lengths:
C1: C6 1.451, C10 1.348, H15 1.086
O4: C8 1.214
C5: C6 1.340, H7 1.081, H13 1.081
C6: C1 1.451, C5 1.340, H9 1.077
C8: H3 1.103, O4 1.214, C10 1.470
C10: C1 1.348, C8 1.470, C14 1.496
F12: C14 1.383
C14: H2 1.090, C10 1.496, H11 1.089, F12 1.383

Double bonds: C1=C10, O4=C8, C5=C6

SMILES: C=C/C=C(/C=O)CF

Atoms in the order of the SMILES: C5, C6, C1, C10, C8, O4, C14, F12


H1: at (-1.629, -1.193, 0.930)
C2: at (0.642, 0.800, 0.002)
H3: at (1.691, 0.718, -0.270)
O4: at (0.216, -1.495, -0.573)
H5: at (-0.975, 1.305, -0.914)
C6: at (0.125, -0.550, 0.448)
H7: at (0.703, -0.945, 1.285)
O8: at (-0.052, 1.209, -1.164)
H9: at (-0.037, -1.040, -1.385)
O10: at (-1.219, -0.331, 0.829)
H11: at (0.532, 1.524, 0.810)

Bonds of each atom but hydrogen, with their lengths:
C2: H3 1.087, C6 1.513, O8 1.417, H11 1.090
O4: C6 1.394, H9 0.965
C6: C2 1.513, O4 1.394, H7 1.091, O10 1.414
O8: C2 1.417, H5 0.961
O10: H1 0.960, C6 1.414

SMILES: OCC(O)O

Atoms in the order of the SMILES: O8, C2, C6, O4, O10


C1: at (0.352, 0.785, 0.251)
O2: at (-0.656, -0.660, 1.856)
H3: at (1.311, 0.412, 0.604)
C4: at (0.046, 0.183, -1.124)
C5: at (-0.709, 0.377, 1.233)
O6: at (0.703, -1.905, -0.418)
O7: at (-0.370, -1.164, -1.047)
H8: at (0.391, -1.899, 0.501)
H9: at (-1.579, 1.043, 1.350)
H10: at (0.919, 0.280, -1.771)
H11: at (0.397, 1.870, 0.160)
H12: at (-0.804, 0.678, -1.594)

Bonds of each atom but hydrogen, with their lengths:
C1: H3 1.088, C4 1.532, C5 1.502, H11 1.090
O2: C5 1.211
C4: C1 1.532, O7 1.412, H10 1.091, H12 1.090
C5: C1 1.502, O2 1.211, H9 1.102
O6: O7 1.448, H8 0.971
O7: C4 1.412, O6 1.448

Double bond: O2=C5

SMILES: O=CCCOO

Atoms in the order of the SMILES: O2, C5, C1, C4, O7, O6


C1: at (-0.530, 2.092, -1.171)
H2: at (0.024, 1.194, -1.441)
H3: at (0.048, 2.963, -1.484)
C4: at (-0.998, -0.368, 0.482)
H5: at (1.769, -4.716, -0.743)
H6: at (-2.536, 3.415, 0.149)
C7: at (1.958, -3.650, -0.854)
H8: at (-1.843, 0.993, 1.826)
H9: at (2.195, -1.938, 0.489)
C10: at (-0.459, -1.424, 0.246)
C11: at (1.667, -2.890, 0.457)
H12: at (0.370, 2.186, 2.164)
H13: at (1.040, -1.989, -1.945)
C14: at (0.535, 2.145, 1.086)
C15: at (-0.790, 2.139, 0.331)
H16: at (2.930, -3.507, -1.318)
H17: at (-1.469, 2.092, -1.727)
C18: at (-1.581, 3.397, 0.676)
H19: at (-2.594, 0.961, 0.242)
H20: at (-1.023, 4.290, 0.393)
C21: at (0.216, -2.676, -0.048)
C22: at (-1.631, 0.920, 0.757)
H23: at (0.106, -3.484, -2.164)
C24: at (0.746, -2.930, -1.483)
H25: at (1.797, -3.409, 1.403)
H26: at (1.112, 1.246, 0.865)
H27: at (-1.783, 3.452, 1.747)
H28: at (-0.405, -3.518, 0.263)
H29: at (1.129, 3.014, 0.803)

Bonds of each atom but hydrogen, with their lengths:
C1: H2 1.089, H3 1.091, C15 1.525, H17 1.091
C4: C10 1.209, C22 1.461
C7: H5 1.088, C11 1.543, H16 1.087, C24 1.544
C10: C4 1.209, C21 1.452
C11: C7 1.543, H9 1.089, C21 1.551, H25 1.087
C14: H12 1.091, C15 1.525, H26 1.091, H29 1.090
C15: C1 1.525, C14 1.525, C18 1.526, C22 1.541
C18: H6 1.091, C15 1.526, H20 1.090, H27 1.091
C21: C10 1.452, C11 1.551, C24 1.551, H28 1.091
C22: C4 1.461, H8 1.092, C15 1.541, H19 1.093
C24: C7 1.544, H13 1.089, C21 1.551, H23 1.086

Triple bond: C4#C10

SMILES: CC(C)(C)CC#CC1CCC1

Atoms in the order of the SMILES: C14, C15, C18, C1, C22, C4, C10, C21, C11, C7, C24


H1: at (1.457, -0.282, -2.446)
C2: at (-1.765, 2.077, -0.387)
H3: at (0.055, -1.494, -0.959)
S4: at (0.793, 2.090, -0.427)
H5: at (1.340, -2.058, 2.486)
C6: at (1.408, -1.087, 0.623)
S7: at (-0.831, -2.411, 1.439)
H8: at (-0.674, -3.475, 2.231)
O9: at (1.825, -0.624, -1.627)
C10: at (0.769, -0.711, -0.678)
C11: at (-1.363, 0.721, -0.544)
H12: at (-2.046, -0.112, -0.623)
H13: at (2.404, -0.698, 0.791)
H14: at (-0.708, 3.998, -0.209)
C15: at (-0.698, 2.926, -0.311)
C16: at (-0.004, 0.572, -0.581)
C17: at (0.826, -1.835, 1.563)
H18: at (-2.791, 2.405, -0.343)

Bonds of each atom but hydrogen, with their lengths:
C2: C11 1.423, C15 1.366, H18 1.078
S4: C15 1.713, C16 1.721
C6: C10 1.497, H13 1.082, C17 1.335
S7: H8 1.336, C17 1.759
O9: H1 0.961, C10 1.422
C10: H3 1.096, C6 1.497, O9 1.422, C16 1.501
C11: C2 1.423, H12 1.080, C16 1.368
C15: C2 1.366, S4 1.713, H14 1.077
C16: S4 1.721, C10 1.501, C11 1.368
C17: H5 1.080, C6 1.335, S7 1.759

Double bond: C6=C17
Aromatic bonds: C2:C11, C2:C15, S4:C15, S4:C16, C11:C16

SMILES: O[C@@H](/C=C\S)c1cccs1

Atoms in the order of the SMILES: O9, C10, C6, C17, S7, C16, C11, C2, C15, S4